## Geometry (calculated, gas phase, Å, at the energy minimum)

### OB(O)c1nc(COc2ccccc2)n[nH]1, C9H10BN3O3

Rotational constants (GHz): 1.019, 0.260, 0.255

26
OB(O)c1nc(COc2ccccc2)n[nH]1 C9H10BN3O3
H 4.086 -2.664 0.648
O -0.946 4.842 -0.271
H 0.276 -1.077 1.777
N -1.294 0.927 1.567
H 3.157 -3.321 -1.559
C 2.528 -2.834 -0.827
C 0.377 -1.957 -0.194
O -0.918 -1.780 -0.589
H 0.778 -2.861 -2.086
H -2.792 -1.303 -0.114
B -1.221 3.694 -0.937
H -0.906 5.605 -0.852
H -0.940 2.918 1.891
C 2.227 -1.842 1.335
C -1.553 0.336 0.409
H -1.592 2.774 -2.581
C 3.051 -2.467 0.411
H -1.761 -1.577 1.301
C -1.803 -1.133 0.306
C -1.315 2.366 -0.121
C 1.201 -2.581 -1.132
H 2.619 -1.547 2.298
N -1.579 1.178 -0.656
C 0.888 -1.580 1.044
O -1.416 3.669 -2.274
N -1.150 2.214 1.206

### C[C@H](CC(F)F)OC(=O)CC1CCC1, C10H16F2O2

Rotational constants (GHz): 1.468, 0.259, 0.240

30
C[C@H](CC(F)F)OC(=O)CC1CCC1 C10H16F2O2
H -0.478 -0.421 -3.796
C -0.676 0.739 0.836
H 1.461 1.995 2.010
H -0.476 1.704 0.364
C 0.098 -0.311 0.085
H 2.398 -1.442 -3.037
C 1.888 -0.728 -2.391
O -0.192 -0.271 -1.233
H -1.740 0.541 0.684
H 1.830 0.229 -2.908
O 0.872 -1.092 0.573
F -1.618 -3.193 -2.490
C 0.498 -1.232 -2.066
H -2.301 -1.338 -2.300
H -1.835 1.696 3.732
H 1.835 0.515 2.915
H 0.555 -2.171 -1.518
H 2.470 -0.611 -1.481
C -0.359 -1.387 -3.305
H -1.083 2.809 2.571
C -0.327 0.778 2.305
H 0.398 1.325 4.806
C 1.075 1.268 2.727
C -1.726 -1.936 -3.004
F -2.442 -2.038 -4.156
H -0.525 -0.192 2.761
H 0.788 2.951 4.220
C -0.929 1.909 3.168
C 0.413 1.973 3.931
H 0.127 -2.070 -4.002

### [N-]=[N+]=Nc1ccc(C(N)=O)cc1, C7H6N4O

Rotational constants (GHz): 3.141, 0.454, 0.399

18
[N-]=[N+]=Nc1ccc(C(N)=O)cc1 C7H6N4O
O 2.861 -0.435 -1.557
N -2.111 0.635 2.329
H 0.232 -0.963 -3.172
C 1.671 -0.607 -1.743
N -1.760 1.403 3.233
C 0.658 -0.298 -0.689
H -0.952 -1.504 -1.469
C -1.133 0.355 1.342
C 1.049 0.539 0.354
C -0.637 -0.818 -0.695
H 1.857 -1.200 -3.658
N -1.558 2.092 4.108
N 1.188 -1.119 -2.914
H 2.060 0.918 0.357
C 0.161 0.874 1.365
H 0.476 1.530 2.165
C -1.531 -0.498 0.316
H -2.531 -0.904 0.328

### C(=N\c1ncccn1)/c1ccc2[nH]nnc2c1, C11H8N6

Rotational constants (GHz): 2.150, 0.176, 0.164

25
C(=N\c1ncccn1)/c1ccc2[nH]nnc2c1 C11H8N6
H -3.387 -4.388 -1.077
N 2.068 3.983 1.508
N 1.971 4.723 -0.509
C 0.377 1.490 -1.298
N -2.095 -2.807 -0.864
C -2.544 -4.011 -0.513
H -0.378 -4.692 1.961
H 1.032 1.387 2.069
H -2.335 -5.737 0.770
C 1.479 3.020 0.721
C -0.095 -0.329 0.347
N -0.430 -2.970 0.839
C 0.436 0.996 0.033
H 2.126 5.413 -1.220
C 0.857 2.733 -1.635
N -0.601 -1.078 -0.557
H 0.803 3.102 -2.649
H -0.068 0.850 -2.046
C 0.984 1.754 1.053
H -0.045 -0.648 1.390
C -1.061 -2.341 -0.158
C -0.893 -4.178 1.159
C -1.970 -4.757 0.506
N 2.357 4.994 0.762
C 1.411 3.491 -0.592

### N[C@H](c1ccccc1)C(F)F, C8H9F2N

Rotational constants (GHz): 2.254, 0.691, 0.610

20
N[C@H](c1ccccc1)C(F)F C8H9F2N
H -1.581 2.295 1.748
C -0.187 -0.068 -0.129
H 0.879 -3.645 -1.166
H -2.078 0.759 1.493
C -0.562 1.339 0.263
H -1.118 1.799 -0.562
C 0.689 2.177 0.441
H 1.366 1.776 1.194
H 0.157 -2.017 -2.885
N -1.265 1.358 1.539
H -0.517 0.263 -2.220
C -0.205 -0.449 -1.468
F 1.350 2.287 -0.736
H 0.920 -2.979 1.217
C 0.605 -2.272 0.462
H 0.227 -0.696 1.877
C 0.221 -0.989 0.836
C 0.177 -1.732 -1.842
C 0.584 -2.646 -0.877
F 0.338 3.440 0.815